Conformers (calculated, gas phase, atoms numbered as in the SMILES, hydrogens last, from a machine-learned potential, ±0.004 eV)

**COC(=O)c1cccnc1[C@@H]1CO1**

conformer: shape, ΔE (eV)
1: C1-O2-C3-O4 1°; O2-C3-C5-C6 26°; N9-C10-C11-C12 26°, 0.000
2: C1-O2-C3-O4 6°; O2-C3-C5-C6 -147°; N9-C10-C11-C12 -57°, 0.022
3: C1-O2-C3-O4 0°; O2-C3-C5-C6 26°; N9-C10-C11-C12 -37°, 0.037
4: C1-O2-C3-O4 0°; O2-C3-C5-C6 27°; N9-C10-C11-C12 -44°, 0.038
5: C1-O2-C3-O4 1°; O2-C3-C5-C6 -153°; N9-C10-C11-C12 27°, 0.042

**C=CC[C@@H]1COC(=O)C1**

1: C1-C2-C3-C4 116°; C2-C3-C4-C5 -70°, 0.000
2: C1-C2-C3-C4 -117°; C2-C3-C4-C5 -179°, 0.004
3: C1-C2-C3-C4 117°; C2-C3-C4-C5 -63°, 0.007
4: C1-C2-C3-C4 -118°; C2-C3-C4-C5 -180°, 0.012
5: C1-C2-C3-C4 113°; C2-C3-C4-C5 -180°, 0.025

**FC(F)(F)O[C@@H]1CC[C@@H]1S**

1: F1-C2-O5-C6 -60°; C2-O5-C6-C7 -79°; C8-C9-S10-H17 -156°, 0.000
2: F1-C2-O5-C6 66°; C2-O5-C6-C7 -163°; C8-C9-S10-H17 71°, 0.021
3: F1-C2-O5-C6 -177°; C2-O5-C6-C7 -140°; C8-C9-S10-H17 -56°, 0.031
4: F1-C2-O5-C6 60°; C2-O5-C6-C7 -79°; C8-C9-S10-H17 67°, 0.046
5: F1-C2-O5-C6 56°; C2-O5-C6-C7 -87°; C8-C9-S10-H17 -56°, 0.057

**O=C(O)CC1COOC1**

1: O1-C2-O3-H10 0°; O1-C2-C4-C5 3°; C2-C4-C5-C6 -70°, 0.000
2: O1-C2-O3-H10 0°; O1-C2-C4-C5 2°; C2-C4-C5-C6 -179°, 0.076
3: O1-C2-O3-H10 -3°; O1-C2-C4-C5 93°; C2-C4-C5-C6 -59°, 0.089
4: O1-C2-O3-H10 0°; O1-C2-C4-C5 -7°; C2-C4-C5-C6 -62°, 0.137
5: O1-C2-O3-H10 1°; O1-C2-C4-C5 141°; C2-C4-C5-C6 -174°, 0.156

**c1ccc(CCC[C@@H]2CCS[C@H]3CCC[C@@H]3C2)cc1**

1: C3-C4-C5-C6 72°; C4-C5-C6-C7 64°; C5-C6-C7-C8 -176°; C6-C7-C8-C9 -161°, 0.000
2: C3-C4-C5-C6 106°; C4-C5-C6-C7 -64°; C5-C6-C7-C8 180°; C6-C7-C8-C9 -162°, 0.010
3: C3-C4-C5-C6 -70°; C4-C5-C6-C7 -61°; C5-C6-C7-C8 -175°; C6-C7-C8-C9 -55°, 0.012
4: C3-C4-C5-C6 -68°; C4-C5-C6-C7 -63°; C5-C6-C7-C8 174°; C6-C7-C8-C9 70°, 0.030
5: C3-C4-C5-C6 64°; C4-C5-C6-C7 55°; C5-C6-C7-C8 54°; C6-C7-C8-C9 -173°, 0.031

**c1ccc(CCC[C@@H]2CCS[C@H]3CCC[C@H]3C2)cc1**

1: C3-C4-C5-C6 96°; C4-C5-C6-C7 -58°; C5-C6-C7-C8 92°; C6-C7-C8-C9 -159°, 0.000
2: C3-C4-C5-C6 71°; C4-C5-C6-C7 63°; C5-C6-C7-C8 -175°; C6-C7-C8-C9 -161°, 0.048
3: C3-C4-C5-C6 -116°; C4-C5-C6-C7 67°; C5-C6-C7-C8 -77°; C6-C7-C8-C9 -57°, 0.054
4: C3-C4-C5-C6 -72°; C4-C5-C6-C7 -63°; C5-C6-C7-C8 -173°; C6-C7-C8-C9 -58°, 0.065
5: C3-C4-C5-C6 84°; C4-C5-C6-C7 -177°; C5-C6-C7-C8 -58°; C6-C7-C8-C9 -54°, 0.069